# Enthalpies of homolysis (computed, isolated molecules, 298.15 K, ±0.6 kcal/mol)

## C=CCOc1cccc(C(C)(C)C)c1

| bond | radicals formed | enthalpy of homolysis (kcal/mol) |
| --- | --- | --- |
| C-H | C=CCOc1[c]ccc(C(C)(C)C)c1 + [H] (hydrogen atom) | 112.9 |
| C-H | C=CCOc1cc[c]c(C(C)(C)C)c1 + [H] (hydrogen atom) | 112.3 |
| C-H | C=CCOc1c[c]cc(C(C)(C)C)c1 + [H] (hydrogen atom) | 112.2 |
| C-H | [CH]=CCOc1cccc(C(C)(C)C)c1 + [H] (hydrogen atom) | 111.6 |
| C-H | C=CCOc1[c]c(C(C)(C)C)ccc1 + [H] (hydrogen atom) | 111.3 |
| C-H | C=[C]COc1cccc(C(C)(C)C)c1 + [H] (hydrogen atom) | 108.8 |
| C-H | [CH2]C(C)(C)c1cccc(OCC=C)c1 + [H] (hydrogen atom) | 102.0 |
| C-O | C=CC[O] + CC(C)(C)c1c[c]ccc1 | 101.8 |
| C-C | C=CCOc1c[c]ccc1 + C[C](C)C (tert-butyl radical) | 98.3 |
| C-C | [CH]=C (vinyl radical) + [CH2]Oc1cccc(C(C)(C)C)c1 | 97.8 |
| C-H | C=C[CH]Oc1cccc(C(C)(C)C)c1 + [H] (hydrogen atom) | 81.7 |
| C-C | C=CCOc1cccc([C](C)C)c1 + [CH3] (methyl radical) | 75.9 |
| C-O | [CH2]C=C (allyl radical) + CC(C)(C)c1cccc([O])c1 | 51.0 |

## NCc1noc(C=Nc2cncc3ccccc23)n1

| bond | radicals formed | enthalpy of homolysis (kcal/mol) |
| --- | --- | --- |
| C-H | NCc1noc(C=Nc2cncc3ccc[c]c23)n1 + [H] (hydrogen atom) | 114.5 |
| C-H | NCc1noc(C=Nc2cncc3[c]cccc23)n1 + [H] (hydrogen atom) | 113.6 |
| C-H | NCc1noc(C=Nc2cncc3c[c]ccc23)n1 + [H] (hydrogen atom) | 113.0 |
| C-H | NCc1noc(C=Nc2cncc3cc[c]cc23)n1 + [H] (hydrogen atom) | 112.8 |
| C-C | NCc1n[c]on1 + [CH]=Nc1cncc2ccccc12 | 111.1 |
| C-H | NCc1noc(C=Nc2[c]ncc3ccccc23)n1 + [H] (hydrogen atom) | 107.8 |
| C-H | NCc1noc(C=Nc2cn[c]c3ccccc23)n1 + [H] (hydrogen atom) | 106.7 |
| C-C | [CH2]N + [c]1noc(C=Nc2cncc3ccccc23)n1 | 105.5 |
| N-H | [NH]Cc1noc(C=Nc2cncc3ccccc23)n1 + [H] (hydrogen atom) | 101.7 |
| C-H | NCc1noc([C]=Nc2cncc3ccccc23)n1 + [H] (hydrogen atom) | 100.6 |
| C-N | [N]=Cc1nc(CN)no1 + [c]1cncc2ccccc12 | 94.8 |
| C-H | N[CH]c1noc(C=Nc2cncc3ccccc23)n1 + [H] (hydrogen atom) | 80.9 |
| C-N | [NH2] (amino radical) + [CH2]c1noc(C=Nc2cncc3ccccc23)n1 | 77.2 |

## CP(C)CNC(=O)C[Si](C)(C)C

| bond | radicals formed | enthalpy of homolysis (kcal/mol) |
| --- | --- | --- |
| N-H | CP(C)C[N]C(=O)C[Si](C)(C)C + [H] (hydrogen atom) | 102.0 |
| C-H | [CH2][Si](C)(C)CC(=O)NCP(C)C + [H] (hydrogen atom) | 100.8 |
| C-H | [CH2]P(C)CNC(=O)C[Si](C)(C)C + [H] (hydrogen atom) | 98.2 |
| C-H | CP(C)CNC(=O)[CH][Si](C)(C)C + [H] (hydrogen atom) | 96.4 |
| C-N | CP(C)C[NH] + C[Si](C)(C)C[C]=O | 94.5 |
| C-Si | C[Si](C)CC(=O)NCP(C)C + [CH3] (methyl radical) | 92.9 |
| C-Si | [CH2]C(=O)NCP(C)C + C[Si](C)C | 90.8 |
| C-H | CP(C)[CH]NC(=O)C[Si](C)(C)C + [H] (hydrogen atom) | 89.8 |
| C-N | [CH2]P(C)C + C[Si](C)(C)CC([NH])=O | 89.6 |
| C-C | CP(C)CN[C]=O + [CH2][Si](C)(C)C | 88.8 |
| C-P | [CH3] (methyl radical) + C[P]CNC(=O)C[Si](C)(C)C | 75.0 |
| C-P | C[P]C + [CH2]NC(=O)C[Si](C)(C)C | 66.3 |

## C=CCC(F)=NO

| bond | radicals formed | enthalpy of homolysis (kcal/mol) |
| --- | --- | --- |
| C-F | C=CC[C]=NO + [F] (fluorine atom) | 120.8 |
| C-H | [CH]=CCC(F)=NO + [H] (hydrogen atom) | 111.6 |
| C-H | C=[C]CC(F)=NO + [H] (hydrogen atom) | 109.2 |
| C-C | [CH2]C=C (allyl radical) + ON=[C]F | 90.0 |
| O-H | C=CCC(F)=N[O] + [H] (hydrogen atom) | 89.0 |
| C-C | [CH]=C (vinyl radical) + [CH2]C(F)=NO | 88.2 |
| C-H | C=C[CH]C(F)=NO + [H] (hydrogen atom) | 78.9 |
| N-O | C=CCC(=[N])F + [OH] (hydroxyl radical) | 64.5 |